Geometry, calculated (isolated molecules, Å, at the energy minimum)

**Nc1ccc(C(=O)CCCl)cc1, C9H10ClNO**

Rotational constants (GHz): 2.465, 0.303, 0.271

22
Nc1ccc(C(=O)CCCl)cc1
C 0.0104 0.6064 2.1156
C -1.5087 -1.2328 -1.5199
H -2.3019 -0.5592 -1.1905
C -1.8184 -1.7690 -2.8986
Cl -3.3887 -2.6242 -2.8831
N 1.6791 1.9140 3.2778
H -1.4753 -2.0499 -0.7970
H 2.0555 0.8688 -1.1435
C 1.9636 1.3840 0.9360
H -1.0693 -2.4788 -3.2302
C 1.4915 0.8027 -0.2240
H 1.3101 1.5522 4.1400
C -0.1830 -0.4960 -1.5088
H -0.5695 0.5355 3.0264
H 2.9049 1.9182 0.9335
H 2.6690 2.0822 3.3208
C 1.2298 1.2892 2.1259
C -0.4573 0.0271 0.9470
C 0.2747 0.1135 -0.2388
H -1.8936 -0.9728 -3.6306
O 0.4802 -0.4152 -2.5273
H -1.4030 -0.4958 0.9692

**Nc1ccc(C(=O)CCO)cc1, C9H11NO2**

Rotational constants (GHz): 3.121, 0.419, 0.378

23
Nc1ccc(C(=O)CCO)cc1
H 1.4564 -0.0554 1.1629
H 3.0712 -1.1677 -0.3024
O -2.2780 0.8313 0.1419
H 3.5899 -1.8741 -2.5484
C -1.8962 1.7797 2.6663
H 0.1429 -1.3124 -3.4281
C -0.1357 -0.0410 -0.2885
H -3.3619 0.7775 1.9671
N 2.6186 -1.9855 -2.7808
C 1.7231 -1.3101 -1.9694
C -1.1497 0.6227 0.5619
O -3.0373 0.9682 2.8527
C -0.4838 -0.4077 -1.5927
C 2.0753 -0.9504 -0.6654
H -0.5139 0.1375 2.5373
H -1.4849 -0.1914 -1.9371
C 1.1563 -0.3227 0.1597
C 0.4269 -1.0307 -2.4225
H -1.5702 2.0891 3.6574
H -2.1480 2.6782 2.0968
H 0.1271 1.6562 1.9300
C -0.7714 1.0350 1.9697
H 2.4432 -1.9264 -3.7684

**O=C(Br)Cc1ccc(F)cc1, C8H6BrFO**

Rotational constants (GHz): 1.645, 0.396, 0.355

17
O=C(Br)Cc1ccc(F)cc1
C 0.6158 0.9454 1.5427
C -0.0832 0.2066 0.4292
O 2.4593 2.3295 0.8233
C -1.3306 -1.1283 -1.6400
H 0.1242 1.8949 1.7509
C -0.4522 0.8889 -0.7297
F -1.9414 -1.7757 -2.6432
C -0.3454 -1.1567 0.5283
H -1.1912 -2.8925 -0.4448
H -1.3738 0.7382 -2.6790
H -0.0533 -1.6955 1.4191
H 0.6405 0.3410 2.4465
C -1.0803 0.2257 -1.7753
Br 3.1984 -0.3079 1.1524
C 2.0340 1.2754 1.1447
C -0.9762 -1.8364 -0.5072
H -0.2446 1.9474 -0.8179

**O=C(Br)Cc1ccccc1, C8H7BrO**

Rotational constants (GHz): 1.818, 0.558, 0.481

17
O=C(Br)Cc1ccccc1
H 1.3966 -1.0216 -1.8968
C 0.0406 1.3032 1.7042
C 0.6923 0.2342 1.0986
H 1.4247 -0.3381 1.6519
C -0.5492 0.6259 -0.9243
H -0.7801 0.3589 -1.9477
H 0.2739 1.5644 2.7264
H 1.9499 -1.5980 -0.3055
H -1.9391 2.2551 -0.8738
H -1.4162 2.8611 1.4688
C 1.0869 -1.2776 -0.8844
Br -0.1656 -3.3460 0.7111
C 0.4037 -0.1080 -0.2191
C -1.2029 1.6916 -0.3190
O -0.4366 -2.7988 -1.9797
C -0.9088 2.0316 0.9975
C 0.1300 -2.4378 -1.0082

**O=C(CB(O)O)c1ccccc1, C8H9BO3**

Rotational constants (GHz): 2.629, 0.448, 0.384

21
O=C(CB(O)O)c1ccccc1
H 0.6704 2.0908 3.0216
C 0.2193 1.1994 2.6101
H 0.1414 1.3896 -1.5283
H -1.3762 -1.9860 1.1196
O 0.0353 -1.1119 -3.7024
O -0.5932 -1.6229 -1.1373
H -1.6148 -1.4936 3.5439
C -1.0657 -0.8189 2.9029
C -0.4866 0.3311 3.4341
C -0.2312 -0.2288 0.7159
H 0.8964 1.6031 0.6213
H 1.1199 0.6257 -4.9553
H -0.3322 -1.6297 -2.9693
C 0.3456 0.9224 1.2536
C -0.1208 -0.5700 -0.7329
H -0.5864 0.5495 4.4879
C 0.5736 0.3945 -1.6620
H 1.6096 0.5054 -1.3257
O 1.1591 0.9248 -4.0442
C -0.9369 -1.0987 1.5514
B 0.5735 0.0240 -3.2049

**O=C(CBr)C(F)F, C3H3BrF2O**

Rotational constants (GHz): 4.219, 0.735, 0.708

10
O=C(CBr)C(F)F
H -0.4690 1.6852 1.4498
C 0.0901 0.8380 1.0611
C -0.5429 0.2929 -0.2228
H 1.2074 -0.5920 -1.0625
O -1.5394 0.8067 -0.6536
C 0.1860 -0.8811 -0.8280
F 1.3670 1.2121 0.8072
F 0.1306 -0.1464 1.9908
H 0.2167 -1.6969 -0.1098
Br -0.6464 -1.5186 -2.4323